Computed bond strengths (gas phase, 298.15 K, some bonds left out, ±0.5 kcal/mol)

**C=CC(SC#N)c1ccncc1**

bond: radicals formed; bond dissociation enthalpy (kcal/mol)
- C-S: C=C[CH]c1ccncc1 + N#C[S]; 48.5
- C-H: C=C[C](SC#N)c1ccncc1 + hydrogen atom ([H]); 79.3
- C-C: C=C[CH]SC#N + [c]1ccncc1; 85.8
- C-C: vinyl radical ([CH]=C) + N#CS[CH]c1ccncc1; 87.4
- C-S: C=CC([S])c1ccncc1 + [C]#N; 102.0
- C-H: C=CC(SC#N)c1c[c]ncc1 + hydrogen atom ([H]); 107.7
- C-H: C=[C]C(SC#N)c1ccncc1 + hydrogen atom ([H]); 108.0
- C-H: [CH]=CC(SC#N)c1ccncc1 + hydrogen atom ([H]); 112.2
- C-H: C=CC(SC#N)c1[c]cncc1 + hydrogen atom ([H]); 113.7

**COCC=NCCc1ccccc1**

- C-C: [CH2]N=CCOC + benzyl radical ([CH2]c1ccccc1); 68.1
- C-O: methoxy radical (C[O]) + [CH2]C=NCCc1ccccc1; 74.1
- C-N: COCC=[N] + [CH2]Cc1ccccc1; 77.7
- C-H: CO[CH]C=NCCc1ccccc1 + hydrogen atom ([H]); 83.9
- C-O: methyl radical ([CH3]) + [O]CC=NCCc1ccccc1; 84.7
- C-C: [CH2]OC + [CH]=NCCc1ccccc1; 87.2
- C-H: COCC=N[CH]Cc1ccccc1 + hydrogen atom ([H]); 87.8
- C-H: COCC=NC[CH]c1ccccc1 + hydrogen atom ([H]); 91.2
- C-H: [CH2]OCC=NCCc1ccccc1 + hydrogen atom ([H]); 96.5
- C-H: COC[C]=NCCc1ccccc1 + hydrogen atom ([H]); 97.6
- C-C: [CH2]CN=CCOC + phenyl radical ([c]1ccccc1); 105.3
- C-H: COCC=NCCc1[c]cccc1 + hydrogen atom ([H]); 112.2
- C-H: COCC=NCCc1c[c]ccc1 + hydrogen atom ([H]); 112.5
- C-H: COCC=NCCc1cc[c]cc1 + hydrogen atom ([H]); 112.9

**CN(C)c1ccc(S)[nH]1**

- C-N: methyl radical ([CH3]) + C[N]c1ccc(S)[nH]1; 60.8
- S-H: CN(C)c1ccc([S])[nH]1 + hydrogen atom ([H]); 66.4
- N-H: CN(C)C1=CC=C(S)[N]1 + hydrogen atom ([H]); 72.8
- C-H: [CH2]N(C)c1ccc(S)[nH]1 + hydrogen atom ([H]); 91.1
- C-S: CN(C)c1cc[c][nH]1 + sulfanyl radical ([SH]); 95.5
- C-N: C[N]C + Sc1cc[c][nH]1; 101.0
- C-H: CN(C)c1[c]cc(S)[nH]1 + hydrogen atom ([H]); 119.3
- C-H: CN(C)c1c[c]c(S)[nH]1 + hydrogen atom ([H]); 119.5

**O=C(CCc1ccccc1)OC[N+](=O)[O-]**

- C-N: [CH2]OC(=O)CCc1ccccc1 + O=[N+][O-]; 59.3
- C-C: [CH2]C(=O)OC[N+](=O)[O-] + benzyl radical ([CH2]c1ccccc1); 74.8
- C-O: [O]C(=O)CCc1ccccc1 + [CH2][N+](=O)[O-]; 88.2
- C-H: O=C(C[CH]c1ccccc1)OC[N+](=O)[O-] + hydrogen atom ([H]); 89.7
- C-H: O=C([CH]Cc1ccccc1)OC[N+](=O)[O-] + hydrogen atom ([H]); 94.2
- C-C: O=[C]OC[N+](=O)[O-] + [CH2]Cc1ccccc1; 98.6
- C-O: O=[C]CCc1ccccc1 + [O]C[N+](=O)[O-]; 99.6
- C-H: O=C(CCc1ccccc1)O[CH][N+](=O)[O-] + hydrogen atom ([H]); 99.9
- C-C: [CH2]CC(=O)OC[N+](=O)[O-] + phenyl radical ([c]1ccccc1); 103.4
- C-H: O=C(CCc1c[c]ccc1)OC[N+](=O)[O-] + hydrogen atom ([H]); 112.6
- C-H: O=C(CCc1[c]cccc1)OC[N+](=O)[O-] + hydrogen atom ([H]); 112.9
- C-H: O=C(CCc1cc[c]cc1)OC[N+](=O)[O-] + hydrogen atom ([H]); 113.0

**CC(Br)=CCC(=O)O**

- C-C: [CH2]C=C(C)Br + O=[C]O; 77.2
- C-Br: C[C]=CCC(=O)O + bromine atom ([Br]); 80.3
- C-H: CC(Br)=C[CH]C(=O)O + hydrogen atom ([H]); 80.9
- C-H: [CH2]C(Br)=CCC(=O)O + hydrogen atom ([H]); 89.1
- C-C: [CH]=C(C)Br + [CH2]C(=O)O; 96.5
- C-C: methyl radical ([CH3]) + O=C(O)CC=[C]Br; 102.3
- C-H: CC(Br)=[C]CC(=O)O + hydrogen atom ([H]); 108.8
- C-O: CC(Br)=CC[C]=O + hydroxyl radical ([OH]); 109.8
- O-H: CC(Br)=CCC([O])=O + hydrogen atom ([H]); 110.3

**NC=CC=Nc1ccc(Cl)cc1**

- N-H: [NH]C=CC=Nc1ccc(Cl)cc1 + hydrogen atom ([H]); 90.1
- C-N: [N]=CC=CN + Clc1cc[c]cc1; 94.9
- C-Cl: NC=CC=Nc1cc[c]cc1 + chlorine atom ([Cl]); 97.5
- C-H: NC=C[C]=Nc1ccc(Cl)cc1 + hydrogen atom ([H]); 98.5
- C-H: N[C]=CC=Nc1ccc(Cl)cc1 + hydrogen atom ([H]); 109.9
- C-N: amino radical ([NH2]) + [CH]=CC=Nc1ccc(Cl)cc1; 110.4
- C-H: NC=CC=Nc1[c]cc(Cl)cc1 + hydrogen atom ([H]); 112.8
- C-H: NC=CC=Nc1c[c]c(Cl)cc1 + hydrogen atom ([H]); 114.2
- C-C: [CH]=CN + [CH]=Nc1ccc(Cl)cc1; 114.4
- C-H: NC=[C]C=Nc1ccc(Cl)cc1 + hydrogen atom ([H]); 114.5

**CN(C)c1nccnn1**

- C-N: methyl radical ([CH3]) + C[N]c1nccnn1; 83.3
- C-H: [CH2]N(C)c1nccnn1 + hydrogen atom ([H]); 91.2
- C-H: CN(C)c1n[c]cnn1 + hydrogen atom ([H]); 103.9
- C-N: C[N]C + [c]1nccnn1; 104.2
- C-H: CN(C)c1nc[c]nn1 + hydrogen atom ([H]); 110.4

**CCCC(=O)OO**

- O-O: CCCC([O])=O + hydroxyl radical ([OH]); 46.1
- C-O: CCC[C]=O + [O]O; 82.9
- C-C: ethyl radical ([CH2]C) + [CH2]C(=O)OO; 86.1
- C-C: methyl radical ([CH3]) + [CH2]CC(=O)OO; 90.5
- C-H: CC[CH]C(=O)OO + hydrogen atom ([H]); 94.4
- O-H: CCCC(=O)O[O] + hydrogen atom ([H]); 96.7
- C-H: C[CH]CC(=O)OO + hydrogen atom ([H]); 99.5
- C-H: [CH2]CCC(=O)OO + hydrogen atom ([H]); 102.2